Tautomers (calculated, isolated molecules, 298.15 K, ±1.9 kJ/mol):

tautomer A	tautomer B	ΔH (A to B) (kJ/mol)	ΔG (A to B) (kJ/mol)	B at equilibrium (%)
CC(=O)Nc1ccccn1	CC(O)=Nc1ccccn1	25	29	<1
CC(=O)Nc1ccccn1	C=C(O)N=c1cccc[nH]1	145	149	<1
CC(=O)Nc1ccccn1	C=C(O)Nc1ccccn1	90	93	<1
CC(=O)Nc1ccccn1	CC(=O)N=c1cccc[nH]1	34	37	<1